A distorted molecule: calculated positions (pm) and forces (nN, ±0.014); atoms in the order of the SMILES, hydrogens last

## Nc1ccc(CC(=O)S)cc1

Energy above the relaxed shape: 81 zJ

atom x y z Fx Fy Fz
N1 -25.3 48.0 -353.3 -0.040 0.036 0.041
C2 -3.2 35.2 -216.0 -0.002 -0.006 -0.039
C3 76.6 -67.7 -165.9 0.005 -0.012 0.028
C4 103.3 -76.0 -29.9 -0.002 0.010 -0.014
C5 52.0 17.7 59.3 0.067 0.013 -0.304
C6 78.0 7.3 207.6 2.144 -0.321 -0.953
C7 -40.0 -43.9 274.8 -9.022 6.710 4.836
O8 -130.1 40.0 323.0 5.934 -5.585 -3.149
S9 -66.3 -213.9 287.4 0.578 -1.267 -0.311
C10 -28.0 120.2 8.8 -0.046 0.047 0.073
C11 -55.3 129.2 -126.8 0.040 -0.019 0.020
H12 -18.1 -38.2 -404.7 0.003 -0.024 -0.010
H13 -109.5 97.8 -377.1 0.039 -0.022 0.003
H14 118.3 -141.0 -233.7 0.003 -0.001 -0.013
H15 165.2 -156.8 7.0 0.007 0.001 -0.009
H16 158.0 -64.1 226.8 0.522 0.187 -0.312
H17 105.9 104.0 249.2 -0.283 -0.150 0.136
H18 -186.1 -208.1 346.5 0.050 0.441 -0.032
H19 -70.2 193.1 76.8 0.005 -0.048 0.004
H20 -117.1 209.8 -164.2 0.002 0.010 0.008